## Reaction enthalpies from bond strengths, computed (gas phase, 298.15 K, bond dissociation enthalpies in kJ/mol, from a machine-learned potential, ±2 kJ/mol)

CSc1ccc2nc(C(C)=O)[nH]c2c1 + Cl → CC(=O)c1nc2ccc(SCCl)cc2[nH]1 + [H][H]; broken C-H in CSc1ccc2nc(C(C)=O)[nH]c2c1 389, Cl-H in Cl 431; formed C-Cl in CC(=O)c1nc2ccc(SCCl)cc2[nH]1 315, H-H in [H][H] 435; ΔH 820 - 750 = 70 kJ/mol

CSc1ccc2nc(CN)[nH]c2c1 + N → NN + CSc1ccc2nc(C)[nH]c2c1; broken N-C in CSc1ccc2nc(CN)[nH]c2c1 317, N-H in N 449; formed N-N in NN 274, C-H in CSc1ccc2nc(C)[nH]c2c1 378; ΔH 766 - 652 = 114 kJ/mol